# Computed bonds broken and formed (isolated molecules, 298.15 K, bond dissociation enthalpies in kJ/mol, from a machine-learned potential, ±2 kJ/mol)

Cc1ncccc1C=O + hydrogen bromide, Br -> Cc1ncccc1Br + formaldehyde, C=O
Broken: C-C in Cc1ncccc1C=O 407, Br-H in hydrogen bromide, Br 365
Formed: C-Br in Cc1ncccc1Br 343, C-H in formaldehyde, C=O 368
ΔH = 772 - 711 = 61 kJ/mol

Cc1ncccc1O + hydrogen fluoride, F -> fluoromethane, CF + 3-hydroxypyridine, Oc1cccnc1
Broken: C-C in Cc1ncccc1O 414, F-H in hydrogen fluoride, F 570
Formed: C-F in fluoromethane, CF 461, C-H in 3-hydroxypyridine, Oc1cccnc1 444
ΔH = 984 - 905 = 79 kJ/mol

Fc1cccnc1Br + methane, C -> fluoromethane, CF + 2-bromopyridine, Brc1ccccn1
Broken: F-C in Fc1cccnc1Br 522, C-H in methane, C 438
Formed: F-C in fluoromethane, CF 461, C-H in 2-bromopyridine, Brc1ccccn1 478
ΔH = 960 - 939 = 21 kJ/mol

Fc1cccnc1Cl + hydrogen chloride, Cl -> Fc1ccc(Cl)nc1Cl + hydrogen, [H][H]
Broken: C-H in Fc1cccnc1Cl 458, Cl-H in hydrogen chloride, Cl 431
Formed: C-Cl in Fc1ccc(Cl)nc1Cl 390, H-H in hydrogen, [H][H] 435
ΔH = 889 - 825 = 64 kJ/mol